Reaction enthalpies from bond strengths (calculated, gas phase, 298.15 K, bond dissociation enthalpies in kcal/mol, ±0.5 kcal/mol)

CC#CC(F)CC(F)F + C -> CC#CC(C)F + CC(F)F: ΔH 0.9 kcal/mol
  broken: C-C in CC#CC(F)CC(F)F 82.6, C-H in C 104.7
  formed: C-C in CC#CC(C)F 81.5, C-H in CC(F)F 104.9

CSN1CCOC(F)C1 + Br -> CBr + FC1CN(S)CCO1: ΔH 3.8 kcal/mol
  broken: C-S in CSN1CCOC(F)C1 58.0, Br-H in Br 87.2
  formed: C-Br in CBr 70.2, S-H in FC1CN(S)CCO1 71.2